A relaxed molecule: calculated positions (Å); atoms in no particular order

atom  x (Å)   y (Å)   z (Å)
C1    1.437   -0.349  0.453
H2    -1.459  2.832   -3.250
H3    -0.026  -4.103  2.286
C4    -0.716  -1.745  1.492
H5    0.813   2.145   -0.378
N6    0.773   -3.491  2.281
C7    1.643   -1.572  1.076
C8    -0.042  1.480   -0.370
F9    0.278   1.915   -3.520
H10   -1.558  -2.282  1.911
C11   0.566   -2.288  1.600
C12   0.158   0.190   0.337
N13   -1.365  2.118   -0.263
H14   2.283   0.191   0.051
H15   -1.240  3.125   -0.262
C16   -0.915  -0.522  0.869
H17   2.646   -1.972  1.163
H18   -1.909  -0.100  0.804
F19   0.013   3.633   -2.189
H20   1.605   -3.985  2.002
H21   -1.461  0.690   -1.870
C22   -0.932  1.578   -1.550
C23   -0.594  2.513   -2.669

Bonds of each atom but hydrogen, with their lengths:
C1: C7 1.388, C12 1.393, H14 1.081
C4: H10 1.083, C11 1.396, C16 1.387
N6: H3 1.006, C11 1.398, H20 1.007
C7: C1 1.388, C11 1.395, H17 1.083
C8: H5 1.083, C12 1.485, N13 1.473, C22 1.481
F9: C23 1.357
C11: C4 1.396, N6 1.398, C7 1.395
C12: C1 1.393, C8 1.485, C16 1.393
N13: C8 1.473, H15 1.015, C22 1.461
C16: C4 1.387, C12 1.393, H18 1.082
F19: C23 1.361
C22: C8 1.481, N13 1.461, H21 1.082, C23 1.497
C23: H2 1.090, F9 1.357, F19 1.361, C22 1.497

Aromatic bonds: C1:C7, C1:C12, C4:C11, C4:C16, C7:C11, C12:C16

SMILES: Nc1ccc([C@@H]2N[C@H]2C(F)F)cc1

Atoms in the order of the SMILES: N6, C11, C7, C1, C12, C8, N13, C22, C23, F19, F9, C16, C4